**Tautomeric equilibria (calculated, isolated molecules, 298.15 K, ±0.02 eV)**

| tautomer A | tautomer B | ΔH (A to B) (eV) | ΔG (A to B) (eV) |
| --- | --- | --- | --- |
| N#CC=C(O)C(O)[N+](=O)[O-] | N#CCC(=O)C(O)[N+](=O)[O-] | -0.154 | -0.147 |
| N#CC=C(O)C(O)=[N+]([O-])O | N#CCC(=O)C(O)[N+](=O)[O-] | -0.491 | -0.478 |
| N#CCC(=O)C(O)=[N+]([O-])O | N#CCC(=O)C(O)[N+](=O)[O-] | -0.194 | -0.224 |
| N#CCC(O)=C(O)[N+](=O)[O-] | N#CCC(=O)C(O)[N+](=O)[O-] | -0.117 | -0.148 |
| C=CC=C(Cl)C(O)=c1ccc(=C)cc1 | C=CC=C(Cl)C(=O)c1ccc(C)cc1 | -1.142 | -1.176 |
| C=CC=C(Cl)C(=O)C1C=CC(=C)C=C1 | C=CC=C(Cl)C(=O)c1ccc(C)cc1 | -1.286 | -1.322 |